Conformers (computed, isolated molecules, atoms numbered as in the SMILES, hydrogens last, machine-learned potential, ±0.1 kcal/mol)

N#Cc1cccc(CC(F)(F)F)c1:

conformer	shape	relative energy (kcal/mol)
1	C6-C7-C8-C9 -86°; C7-C8-C9-F10 -179°	0.00
2	C6-C7-C8-C9 0°; C7-C8-C9-F10 -180°	1.97
3	C6-C7-C8-C9 -180°; C7-C8-C9-F10 -180°	2.16

OCCc1ncnn1/C(=N\O)Sc1cnns1:

conformer	shape	relative energy (kcal/mol)
1	H18-O1-C2-C3 -60°; O1-C2-C3-C4 66°; C2-C3-C4-N5 -28°; N7-N8-C9-N10 -128°; C9-N10-O11-H24 177°; hydrogen bond O1-H···N5 2.09 Å	0.00
2	H18-O1-C2-C3 60°; O1-C2-C3-C4 -67°; C2-C3-C4-N5 29°; N7-N8-C9-N10 124°; C9-N10-O11-H24 -177°; hydrogen bond O1-H···N5 2.10 Å	0.27
3	H18-O1-C2-C3 -177°; O1-C2-C3-C4 -178°; C2-C3-C4-N5 -38°; N7-N8-C9-N10 -126°; C9-N10-O11-H24 178°	2.72
4	H18-O1-C2-C3 -60°; O1-C2-C3-C4 67°; C2-C3-C4-N5 -29°; N7-N8-C9-N10 -128°; C9-N10-O11-H24 176°; hydrogen bond O1-H···N5 2.09 Å	3.14
5	H18-O1-C2-C3 -77°; O1-C2-C3-C4 -177°; C2-C3-C4-N5 -46°; N7-N8-C9-N10 -125°; C9-N10-O11-H24 178°	3.40

CNc1nnoc1[C@H](/C=N/O)C(F)F:

conformer	shape	relative energy (kcal/mol)
1	C1-N2-C3-N4 -4°; O6-C7-C8-C9 -126°; C7-C8-C9-N10 135°; C9-N10-O11-H21 178°; C7-C8-C12-F13 62°	0.00
2	C1-N2-C3-N4 31°; O6-C7-C8-C9 -129°; C7-C8-C9-N10 -2°; C9-N10-O11-H21 -177°; C7-C8-C12-F13 -173°	0.36
3	C1-N2-C3-N4 21°; O6-C7-C8-C9 -123°; C7-C8-C9-N10 -83°; C9-N10-O11-H21 174°; C7-C8-C12-F13 -177°; hydrogen bond N2-H···N10 2.26 Å	0.38
4	C1-N2-C3-N4 -14°; O6-C7-C8-C9 -127°; C7-C8-C9-N10 -130°; C9-N10-O11-H21 -179°; C7-C8-C12-F13 54°	0.41
5	C1-N2-C3-N4 -26°; O6-C7-C8-C9 121°; C7-C8-C9-N10 97°; C9-N10-O11-H21 -175°; C7-C8-C12-F13 -172°	0.87

CNc1nnoc1[C@H](/C=N\O)C(F)F:

conformer	shape	relative energy (kcal/mol)
1	C1-N2-C3-N4 -3°; O6-C7-C8-C9 -129°; C7-C8-C9-N10 160°; C9-N10-O11-H21 -177°; C7-C8-C12-F13 60°	0.00
2	C1-N2-C3-N4 -6°; O6-C7-C8-C9 77°; C7-C8-C9-N10 78°; C9-N10-O11-H21 177°; C7-C8-C12-F13 -170°; hydrogen bond N2-H···O11 2.25 Å	1.00
3	C1-N2-C3-N4 4°; O6-C7-C8-C9 29°; C7-C8-C9-N10 71°; C9-N10-O11-H21 -179°; C7-C8-C12-F13 -61°	1.75
4	C1-N2-C3-N4 47°; O6-C7-C8-C9 -120°; C7-C8-C9-N10 158°; C9-N10-O11-H21 -177°; C7-C8-C12-F13 63°	1.86

CP(C)c1cc2c(S(C)(=O)=O)[nH]nc2c2ccccc12:

conformer	shape	relative energy (kcal/mol)
1	C1-P2-C4-C5 -105°; C6-C7-S8-C9 -78°	0.00
2	C1-P2-C4-C5 104°; C6-C7-S8-C9 -79°	0.24

NC[C@H]1C[C@H]1c1ccc(C(F)(F)F)cc1:

conformer	shape	relative energy (kcal/mol)
1	H16-N1-C2-C3 67°; N1-C2-C3-C4 -152°; C4-C5-C6-C7 -6°; C8-C9-C10-F11 -105°	0.00
2	H16-N1-C2-C3 -180°; N1-C2-C3-C4 88°; C4-C5-C6-C7 148°; C8-C9-C10-F11 -160°	0.95
3	H16-N1-C2-C3 -56°; N1-C2-C3-C4 84°; C4-C5-C6-C7 -31°; C8-C9-C10-F11 -98°	1.19
4	H16-N1-C2-C3 177°; N1-C2-C3-C4 79°; C4-C5-C6-C7 -24°; C8-C9-C10-F11 -147°	1.70
5	H16-N1-C2-C3 -60°; N1-C2-C3-C4 -20°; C4-C5-C6-C7 -40°; C8-C9-C10-F11 -157°	2.17